# Bond dissociation enthalpies, computed (gas phase, 298.15 K, ±2 kJ/mol)

## Cc1nc(P(C)C(CN)C(F)F)cc(NO)c1C(O)P(C)C

bond: radicals formed, bond dissociation enthalpy (kJ/mol)
- N-O: Cc1nc(P(C)C(CN)C(F)F)cc([NH])c1C(O)P(C)C + [OH], 224.3
- C-P: Cc1nc(P(C)C(CN)C(F)F)cc(NO)c1[CH]O + C[P]C, 234.7
- C-P: C[P]c1cc(NO)c(C(O)P(C)C)c(C)n1 + NC[CH]C(F)F, 292.4
- C-P: Cc1nc([P]C(CN)C(F)F)cc(NO)c1C(O)P(C)C + [CH3], 294.1
- O-H: Cc1nc(P(C)C(CN)C(F)F)cc(N[O])c1C(O)P(C)C + [H], 308.5
- C-P: C[P]C(O)c1c(NO)cc(P(C)C(CN)C(F)F)nc1C + [CH3], 312.1
- C-C: Cc1nc(P(C)[CH]C(F)F)cc(NO)c1C(O)P(C)C + [CH2]N, 324.5
- N-H: Cc1nc(P(C)C(CN)C(F)F)cc([N]O)c1C(O)P(C)C + [H], 327.1
- C-O: Cc1nc(P(C)C(CN)C(F)F)cc(NO)c1[CH]P(C)C + [OH], 336.9
- C-P: Cc1n[c]cc(NO)c1C(O)P(C)C + C[P]C(CN)C(F)F, 341.1
- C-N: [CH2]C(C(F)F)P(C)c1cc(NO)c(C(O)P(C)C)c(C)n1 + [NH2], 350.3
- C-H: Cc1nc(P(C)C(CN)C(F)F)cc(NO)c1[C](O)P(C)C + [H], 362.5
- C-N: Cc1nc(P(C)C(CN)C(F)F)c[c]c1C(O)P(C)C + [NH]O, 364.4
- C-C: Cc1nc(P(C)[CH]CN)cc(NO)c1C(O)P(C)C + F[CH]F, 374.1
- C-H: Cc1nc(P(C)C([CH]N)C(F)F)cc(NO)c1C(O)P(C)C + [H], 380.1
- C-H: [CH2]c1nc(P(C)C(CN)C(F)F)cc(NO)c1C(O)P(C)C + [H], 386.9
- O-H: Cc1nc(P(C)C(CN)C(F)F)cc(NO)c1C([O])P(C)C + [H], 392.0
- C-H: Cc1nc(P(C)[C](CN)C(F)F)cc(NO)c1C(O)P(C)C + [H], 398.7
- C-C: Cc1[c]c(NO)cc(P(C)C(CN)C(F)F)n1 + CP(C)[CH]O, 406.5
- C-H: [CH2]P(c1cc(NO)c(C(O)P(C)C)c(C)n1)C(CN)C(F)F + [H], 408.0
- C-H: [CH2]P(C)C(O)c1c(NO)cc(P(C)C(CN)C(F)F)nc1C + [H], 408.6
- C-C: [CH3] + CP(C)C(O)c1[c]nc(P(C)C(CN)C(F)F)cc1NO, 413.7
- C-H: Cc1nc(P(C)C(CN)[C](F)F)cc(NO)c1C(O)P(C)C + [H], 415.1
- N-H: Cc1nc(P(C)C(C[NH])C(F)F)cc(NO)c1C(O)P(C)C + [H], 419.7
- C-H: Cc1nc(P(C)C(CN)C(F)F)[c]c(NO)c1C(O)P(C)C + [H], 476.8
- C-F: Cc1nc(P(C)C([CH]F)CN)cc(NO)c1C(O)P(C)C + [F], 496.8

## CC(=O)NCC(=O)N(C)CCO

- C-C: [CH2]N(C)C(=O)CNC(C)=O + [CH2]O, 340.5
- C-C: [CH2]NC(C)=O + CN([C]=O)CCO, 347.6
- C-H: CC(=O)N[CH]C(=O)N(C)CCO + [H], 360.7
- C-N: CC(=O)NCC(=O)[N]CCO + [CH3], 372.2
- C-C: [CH3] + CN(CCO)C(=O)CN[C]=O, 378.3
- C-H: CC(=O)NCC(=O)N(C)C[CH]O + [H], 390.2
- C-N: C[N]C(=O)CNC(C)=O + [CH2]CO, 391.9
- C-N: CC(=O)NC[C]=O + C[N]CCO, 394.6
- C-N: CC([NH])=O + [CH2]C(=O)N(C)CCO, 397.3
- C-H: [CH2]N(CCO)C(=O)CNC(C)=O + [H], 400.1
- C-H: CC(=O)NCC(=O)N(C)[CH]CO + [H], 404.5
- C-O: [CH2]CN(C)C(=O)CNC(C)=O + [OH], 406.0
- C-N: C[C]=O + CN(CCO)C(=O)C[NH], 412.5
- C-H: [CH2]C(=O)NCC(=O)N(C)CCO + [H], 415.8
- O-H: CC(=O)NCC(=O)N(C)CC[O] + [H], 444.9
- N-H: CC(=O)[N]CC(=O)N(C)CCO + [H], 453.2

## CSC1CC([N+](=O)[O-])CCC1=O

- C-N: CSC1C[CH]CCC1=O + O=[N+][O-], 256.5
- C-S: C[S] + O=C1[CH]CC([N+](=O)[O-])CC1, 272.6
- C-S: [CH3] + O=C1CCC([N+](=O)[O-])CC1[S], 318.0
- C-H: CS[C]1CC([N+](=O)[O-])CCC1=O + [H], 350.1
- C-H: CSC1CC([N+](=O)[O-])C[CH]C1=O + [H], 394.7
- C-H: [CH2]SC1CC([N+](=O)[O-])CCC1=O + [H], 397.0
- C-H: CSC1C[C]([N+](=O)[O-])CCC1=O + [H], 398.2
- C-H: CSC1[CH]C([N+](=O)[O-])CCC1=O + [H], 414.1
- C-H: CSC1CC([N+](=O)[O-])[CH]CC1=O + [H], 419.8

## O=C(O)c1cnccc1Cl

- C-Cl: O=C(O)c1[c]ccnc1 + [Cl], 387.0
- C-C: O=[C]O + Clc1[c]cncc1, 432.1
- C-O: O=[C]c1cnccc1Cl + [OH], 447.6
- C-H: O=C(O)c1cn[c]cc1Cl + [H], 452.1
- C-H: O=C(O)c1[c]nccc1Cl + [H], 452.6
- O-H: [O]C(=O)c1cnccc1Cl + [H], 454.5
- C-H: O=C(O)c1cnc[c]c1Cl + [H], 482.0

## CN(C)c1nc(Cl)cs1

- C-N: [CH3] + C[N]c1nc(Cl)cs1, 291.1
- C-H: [CH2]N(C)c1nc(Cl)cs1 + [H], 382.3
- C-Cl: CN(C)c1n[c]cs1 + [Cl], 406.4
- C-N: C[N]C + Clc1cs[c]n1, 423.9
- C-H: CN(C)c1nc(Cl)[c]s1 + [H], 495.4